Computed deprotonation enthalpies (gas phase, 298.15 K, ±0.02 eV)

O=C(O)C=Cc1ccc(C(F)(F)F)cc1:

{"ion_formed": "O=C([O-])C=Cc1ccc(C(F)(F)F)cc1", "atom": "O", "deprotonation_enthalpy_ev": 14.601}

O=C(O)C=Cc1ccc(Cl)cc1:

{"ion_formed": "O=C([O-])C=Cc1ccc(Cl)cc1", "atom": "O", "deprotonation_enthalpy_ev": 14.708}

O=C(O)CC=CBr:

{"ion_formed": "O=C([O-])CC=CBr", "atom": "O", "deprotonation_enthalpy_ev": 14.693}
{"ion_formed": "O=C(O)[CH-]C=CBr", "atom": "C", "deprotonation_enthalpy_ev": 14.971}

O=C(O)CC=CCC(=O)O:

{"ion_formed": "O=C([O-])CC=CCC(=O)O", "atom": "O", "deprotonation_enthalpy_ev": 13.999}
{"ion_formed": "O=C(O)[CH-]C=CCC(=O)O", "atom": "C", "deprotonation_enthalpy_ev": 14.664}

O=C(O)CC=CCO:

{"ion_formed": "O=C([O-])CC=CCO", "atom": "O", "deprotonation_enthalpy_ev": 14.424}
{"ion_formed": "O=C(O)[CH-]C=CCO", "atom": "C", "deprotonation_enthalpy_ev": 15.069}